**Effects of one substituent, computed (gas phase, 298.15 K, ±2 kJ/mol)**

**Bond dissociation enthalpy**

substituent: molecule; product; bond dissociation enthalpy (kJ/mol)
- ethynyl: C#CC(N)(C#N)CC; C#C[C](N)CC + [C]#N; 407
- isopropenyl: C=C(C)C(N)(C#N)CC; C=C(C)[C](N)CC + [C]#N; 419
- 4-fluorophenyl: CCC(N)(C#N)c1ccc(F)cc1; CC[C](N)c1ccc(F)cc1 + [C]#N; 427
- 4-methylphenyl: CCC(N)(C#N)c1ccc(C)cc1; CC[C](N)c1ccc(C)cc1 + [C]#N; 427
- 4-aminophenyl: CCC(N)(C#N)c1ccc(N)cc1; CC[C](N)c1ccc(N)cc1 + [C]#N; 431
- benzyl: CCC(N)(C#N)Cc1ccccc1; CC[C](N)Cc1ccccc1 + [C]#N; 473
- H: CCC(N)C#N; CC[CH]N + [C]#N; 474

**Deprotonation enthalpy**

substituent: molecule; product; deprotonation enthalpy (kJ/mol)
- nitro: NCc1cccc(CC[N+](=O)[O-])c1; NCc1cccc(C[CH-][N+](=O)[O-])c1; 1464
- formyl: NCc1cccc(CCC=O)c1; NCc1cccc(C[CH-]C=O)c1; 1488
- acetyl: CC(=O)CCc1cccc(CN)c1; CC(=O)[CH-]Cc1cccc(CN)c1; 1500
- carboxy: NCc1cccc(CCC(=O)O)c1; NCc1cccc(C[CH-]C(=O)O)c1; 1513
- methylsulfonyl: CS(=O)(=O)CCc1cccc(CN)c1; CS(=O)(=O)[CH-]Cc1cccc(CN)c1; 1519
- methoxycarbonyl: COC(=O)CCc1cccc(CN)c1; COC(=O)[CH-]Cc1cccc(CN)c1; 1526
- carbamoyl: NCc1cccc(CCC(N)=O)c1; NCc1cccc(C[CH-]C(N)=O)c1; 1538
- cyano: N#CCCc1cccc(CN)c1; N#C[CH-]Cc1cccc(CN)c1; 1538

**Loss of hydrogen from the alcohol**

substituent: molecule; product; reaction enthalpy (kJ/mol)
- aminomethyl: NCCOC(=O)C(O)CN; NCCOC(=O)C(=O)CN + [H][H]; 93
- bromo: NCC(O)C(=O)OCBr; NCC(=O)C(=O)OCBr + [H][H]; 94
- ethyl: CCCOC(=O)C(O)CN; CCCOC(=O)C(=O)CN + [H][H]; 95
- fluoro: NCC(O)C(=O)OCF; NCC(=O)C(=O)OCF + [H][H]; 96
- methyl: CCOC(=O)C(O)CN; CCOC(=O)C(=O)CN + [H][H]; 97
- phenyl: NCC(O)C(=O)OCc1ccccc1; NCC(=O)C(=O)OCc1ccccc1 + [H][H]; 97
- H: COC(=O)C(O)CN; COC(=O)C(=O)CN + [H][H]; 97
- acetamido: CC(=O)NCOC(=O)C(O)CN; CC(=O)NCOC(=O)C(=O)CN + [H][H]; 97
- methoxy: COCOC(=O)C(O)CN; COCOC(=O)C(=O)CN + [H][H]; 97
- methoxycarbonyl: COC(=O)COC(=O)C(O)CN; COC(=O)COC(=O)C(=O)CN + [H][H]; 98
- mercapto: NCC(O)C(=O)OCS; NCC(=O)C(=O)OCS + [H][H]; 99
- amino: NCOC(=O)C(O)CN; NCOC(=O)C(=O)CN + [H][H]; 99
- chloro: NCC(O)C(=O)OCCl; NCC(=O)C(=O)OCCl + [H][H]; 100
- formyl: NCC(O)C(=O)OCC=O; NCC(=O)C(=O)OCC=O + [H][H]; 100
- cyano: N#CCOC(=O)C(O)CN; N#CCOC(=O)C(=O)CN + [H][H]; 101
- carboxy: NCC(O)C(=O)OCC(=O)O; NCC(=O)C(=O)OCC(=O)O + [H][H]; 102
- acetyl: CC(=O)COC(=O)C(O)CN; CC(=O)COC(=O)C(=O)CN + [H][H]; 102
- nitro: NCC(O)C(=O)OC[N+](=O)[O-]; NCC(=O)C(=O)OC[N+](=O)[O-] + [H][H]; 102
- methylsulfonyl: CS(=O)(=O)COC(=O)C(O)CN; CS(=O)(=O)COC(=O)C(=O)CN + [H][H]; 108
- carbamoyl: NCC(O)C(=O)OCC(N)=O; NCC(=O)C(=O)OCC(N)=O + [H][H]; 114